## Bonds broken and formed (calculated, isolated molecules, 298.15 K, bond dissociation enthalpies in kJ/mol, from a machine-learned potential, ±2 kJ/mol)

N#CCC(O)CCF + ClCl (chlorine) -> Cl (hydrogen chloride) + N#CCC(O)(Cl)CCF
Broken: H-C in N#CCC(O)CCF 394, Cl-Cl in ClCl (chlorine) 242
Formed: H-Cl in Cl (hydrogen chloride) 431, C-Cl in N#CCC(O)(Cl)CCF 343
ΔH = 636 - 774 = -138 kJ/mol

Nc1cc(F)cc(C=O)c1 + C (methane) -> CN (methylamine) + O=Cc1cccc(F)c1
Broken: N-C in Nc1cc(F)cc(C=O)c1 442, C-H in C (methane) 438
Formed: N-C in CN (methylamine) 352, C-H in O=Cc1cccc(F)c1 474
ΔH = 880 - 826 = 54 kJ/mol

C=C=CN(C)C + O (water) -> C=C=CO + CNC (dimethylamine)
Broken: C-N in C=C=CN(C)C 298, O-H in O (water) 496
Formed: C-O in C=C=CO 351, N-H in CNC (dimethylamine) 393
ΔH = 794 - 744 = 50 kJ/mol